## Deprotonation enthalpies of N=C(O)CC1CCC1 (calculated, isolated molecules, 298.15 K, ±1.9 kJ/mol)

| ion formed | atom | deprotonation enthalpy (kJ/mol) |
| --- | --- | --- |
| N=C([O-])CC1CCC1 | O | 1460 |